**Calculated electron affinities of radicals (isolated molecules, 298.15 K, machine-learned potential, ±0.5 kcal/mol)**

{"radical": "CSC1CCC(C[NH])CC1", "anion": "CSC1CCC(C[NH-])CC1", "electron_affinity_kcal_per_mol": 20.5}
{"radical": "CSC1CCC([CH]C(=O)O)CC1", "anion": "CSC1CCC([CH-]C(=O)O)CC1", "electron_affinity_kcal_per_mol": 42.9}
{"radical": "C[Si](C)(C)C1CCC(C[O])CC1", "anion": "C[Si](C)(C)C1CCC(C[O-])CC1", "electron_affinity_kcal_per_mol": 44.9}
{"radical": "CSC1CCC(C[O])CC1", "anion": "CSC1CCC(C[O-])CC1", "electron_affinity_kcal_per_mol": 46.7}
{"radical": "CSC1CCC(CC([O])=O)CC1", "anion": "CSC1CCC(CC(=O)[O-])CC1", "electron_affinity_kcal_per_mol": 80.6}